**Tautomers, computed (isolated molecules, 298.15 K, from a machine-learned potential, ±0.5 kcal/mol)**

tautomer A,tautomer B,ΔH (A to B) (kcal/mol),ΔG (A to B) (kcal/mol)
CN(C)C1CC(O)OC1=O,CN(C)C1=C(O)OC(O)C1,23.4,22.2